## Electron affinities of radicals (computed, gas phase, 298.15 K, ±2 kJ/mol)

| radical | anion | electron affinity (kJ/mol) |
| --- | --- | --- |
| O=C([CH]C1CC1)NCF | O=C([CH-]C1CC1)NCF | 158.2 |
| CN(C)COC[S] | CN(C)COC[S-] | 218.1 |
| O=C(CC1CC1)[N]CF | O=C(CC1CC1)[N-]CF | 298.9 |